## Computed bond lengths and angles (gas phase, atoms numbered as in the SMILES, hydrogens last)

### CC(=O)NCNC(=O)Cc1ccc([N+](=O)[O-])cc1

bond: length (Å)
C1-C2: 1.504
C2=O3: 1.222
C2-N4: 1.363
N4-C5: 1.447
C5-N6: 1.447
N6-C7: 1.364
C7=O8: 1.218
C7-C9: 1.519
C9-C10: 1.509
C10:C11: 1.394
C11:C12: 1.389
C12:C13: 1.385
C13-N14: 1.468
N14=O15: 1.222
N14-O16: 1.222
C13:C17: 1.388
C17:C18: 1.386
C18:C10: 1.397
C1-H19: 1.086
C1-H20: 1.090
C1-H21: 1.087
N4-H22: 1.005
C5-H23: 1.085
C5-H24: 1.084
N6-H25: 1.008
C9-H26: 1.087
C9-H27: 1.089
C11-H28: 1.082
C12-H29: 1.078
C17-H30: 1.078
C18-H31: 1.081

angle: value (degrees)
C1-C2-O3: 122.5
C1-C2-N4: 116.3
O3-C2-N4: 121.2
C2-N4-C5: 118.4
N4-C5-N6: 112.3
C5-N6-C7: 117.9
N6-C7-O8: 122.7
N6-C7-C9: 115.1
O8-C7-C9: 122.1
C7-C9-C10: 107.2
C9-C10-C11: 120.9
C9-C10-C18: 119.7
C11-C10-C18: 119.3
C10-C11-C12: 120.8

### CC(=O)NC[SiH3]

bond: length (Å)
C1-C2: 1.509
C2=O3: 1.218
C2-N4: 1.361
N4-C5: 1.453
C5-Si6: 1.879
C1-H7: 1.088
C1-H8: 1.087
C1-H9: 1.088
N4-H10: 1.003
C5-H11: 1.093
C5-H12: 1.090
Si6-H13: 1.474
Si6-H14: 1.476
Si6-H15: 1.479

angle: value (degrees)
C1-C2-O3: 122.0
C1-C2-N4: 115.4
O3-C2-N4: 122.6
C2-N4-C5: 122.0
N4-C5-Si6: 111.7

### CC(=O)OCC(=O)NCC(N)=O

bond: length (Å)
C1-C2: 1.497
C2=O3: 1.200
C2-O4: 1.356
O4-C5: 1.429
C5-C6: 1.511
C6=O7: 1.225
C6-N8: 1.343
N8-C9: 1.451
C9-C10: 1.527
C10-N11: 1.351
C10=O12: 1.216
C1-H13: 1.088
C1-H14: 1.084
C1-H15: 1.088
C5-H16: 1.088
C5-H17: 1.088
N8-H18: 1.004
C9-H19: 1.090
C9-H20: 1.085
N11-H21: 1.003
N11-H22: 1.008

angle: value (degrees)
C1-C2-O3: 126.4
C1-C2-O4: 110.9
O3-C2-O4: 122.7
C2-O4-C5: 114.7
O4-C5-C6: 110.0
C5-C6-O7: 119.4
C5-C6-N8: 117.0
O7-C6-N8: 123.7
C6-N8-C9: 121.7
N8-C9-C10: 112.7
C9-C10-N11: 114.1
C9-C10-O12: 121.6
N11-C10-O12: 124.2

### CC(=O)OCC(=O)NCN

bond: length (Å)
C1-C2: 1.498
C2=O3: 1.201
C2-O4: 1.354
O4-C5: 1.431
C5-C6: 1.513
C6=O7: 1.220
C6-N8: 1.347
N8-C9: 1.460
C9-N10: 1.440
C1-H11: 1.088
C1-H12: 1.088
C1-H13: 1.084
C5-H14: 1.088
C5-H15: 1.088
N8-H16: 1.004
C9-H17: 1.087
C9-H18: 1.087
N10-H19: 1.010
N10-H20: 1.011

angle: value (degrees)
C1-C2-O3: 126.2
C1-C2-O4: 110.9
O3-C2-O4: 122.9
C2-O4-C5: 114.8
O4-C5-C6: 110.2
C5-C6-O7: 119.4
C5-C6-N8: 117.2
O7-C6-N8: 123.4
C6-N8-C9: 120.1
N8-C9-N10: 115.9

### CC(=O)OCC(=O)NC[Si](C)(C)C

bond: length (Å)
C1-C2: 1.499
C2=O3: 1.202
C2-O4: 1.354
O4-C5: 1.434
C5-C6: 1.519
C6=O7: 1.219
C6-N8: 1.347
N8-C9: 1.459
C9-Si10: 1.893
Si10-C11: 1.860
Si10-C12: 1.867
Si10-C13: 1.872
C1-H14: 1.084
C1-H15: 1.090
C1-H16: 1.087
C5-H17: 1.086
C5-H18: 1.086
N8-H19: 1.004
C9-H20: 1.090
C9-H21: 1.092
C11-H22: 1.091
C11-H23: 1.090
C11-H24: 1.091
C12-H25: 1.091
C12-H26: 1.091
C12-H27: 1.091
C13-H28: 1.092
C13-H29: 1.091
C13-H30: 1.091

angle: value (degrees)
C1-C2-O3: 125.9
C1-C2-O4: 110.9
O3-C2-O4: 123.3
C2-O4-C5: 114.9
O4-C5-C6: 114.0
C5-C6-O7: 119.5
C5-C6-N8: 115.9
O7-C6-N8: 124.5
C6-N8-C9: 121.9
N8-C9-Si10: 111.4
C9-Si10-C11: 108.8
C9-Si10-C12: 108.3
C9-Si10-C13: 107.8
C11-Si10-C12: 111.8

### CC(=O)OCC(=O)NCc1ccc(C#N)cc1

bond: length (Å)
C1-C2: 1.496
C2=O3: 1.209
C2-O4: 1.342
O4-C5: 1.438
C5-C6: 1.524
C6=O7: 1.220
C6-N8: 1.352
N8-C9: 1.452
C9-C10: 1.508
C10:C11: 1.393
C11:C12: 1.388
C12:C13: 1.395
C13-C14: 1.435
C14#N15: 1.158
C13:C16: 1.397
C16:C17: 1.386
C17:C10: 1.397
C1-H18: 1.087
C1-H19: 1.084
C1-H20: 1.088
C5-H21: 1.088
C5-H22: 1.083
N8-H23: 1.009
C9-H24: 1.088
C9-H25: 1.088
C11-H26: 1.082
C12-H27: 1.080
C16-H28: 1.080
C17-H29: 1.081

angle: value (degrees)
C1-C2-O3: 125.4
C1-C2-O4: 111.0
O3-C2-O4: 123.5
C2-O4-C5: 116.8
O4-C5-C6: 111.0
C5-C6-O7: 121.3
C5-C6-N8: 114.7
O7-C6-N8: 124.0
C6-N8-C9: 121.1
N8-C9-C10: 112.0
C9-C10-C11: 120.6
C9-C10-C17: 120.0
C11-C10-C17: 119.4
C10-C11-C12: 120.8